## Deprotonation enthalpies, calculated (isolated molecules, 298.15 K, machine-learned potential, ±2 kJ/mol)

### C#CCC(=O)OCO

| ion formed | atom | deprotonation enthalpy (kJ/mol) |
| --- | --- | --- |
| C#C[CH-]C(=O)OCO | C | 1443.6 |
| [C-]#CCC(=O)OCO | C | 1532.3 |

### C#CCC(=O)OCOC

| ion formed | atom | deprotonation enthalpy (kJ/mol) |
| --- | --- | --- |
| C#C[CH-]C(=O)OCOC | C | 1451.4 |
| [C-]#CCC(=O)OCOC | C | 1549.6 |

### C#CCC(=O)OCOC(C)=O

| ion formed | atom | deprotonation enthalpy (kJ/mol) |
| --- | --- | --- |
| C#C[CH-]C(=O)OCOC(C)=O | C | 1443.7 |
| C#CCC(=O)OCOC([CH2-])=O | C | 1509.9 |
| [C-]#CCC(=O)OCOC(C)=O | C | 1549.2 |